Conformers, calculated (gas phase, atoms numbered as in the SMILES, hydrogens last, ±0.4 kJ/mol)

CC(C)(C)[C@@H]1CC[C@H](CN)C[C@@H]1[N+](=O)[O-]

{"conformer": "1", "shape": "C1-C2-C5-C6 54°; C7-C8-C9-N10 71°; C8-C9-N10-H33 74°; C11-C12-N13-O14 -66°; C2 on C5 equatorial; C9 on C8 axial; N13 on C12 axial", "delta_e_kj_per_mol": 0.00}
{"conformer": "2", "shape": "C1-C2-C5-C6 177°; C7-C8-C9-N10 -173°; C8-C9-N10-H33 74°; C11-C12-N13-O14 118°; C2 on C5 equatorial; C9 on C8 axial; N13 on C12 axial", "delta_e_kj_per_mol": 2.55}
{"conformer": "3", "shape": "C1-C2-C5-C6 83°; C7-C8-C9-N10 62°; C8-C9-N10-H33 169°; C11-C12-N13-O14 157°; C2 on C5 axial; C9 on C8 equatorial; N13 on C12 equatorial", "delta_e_kj_per_mol": 4.18}
{"conformer": "4", "shape": "C1-C2-C5-C6 84°; C7-C8-C9-N10 -60°; C8-C9-N10-H33 82°; C11-C12-N13-O14 158°; C2 on C5 axial; C9 on C8 equatorial; N13 on C12 equatorial", "delta_e_kj_per_mol": 4.79}
{"conformer": "5", "shape": "C1-C2-C5-C6 -61°; C7-C8-C9-N10 179°; C8-C9-N10-H33 -70°; C11-C12-N13-O14 -61°", "delta_e_kj_per_mol": 6.80}

CC(C)(C)[C@@H]1CC[C@H](CN)C[C@H]1[N+](=O)[O-]

{"conformer": "1", "shape": "C1-C2-C5-C6 52°; C7-C8-C9-N10 58°; C8-C9-N10-H33 66°; C11-C12-N13-O14 84°", "delta_e_kj_per_mol": 0.00}
{"conformer": "2", "shape": "C1-C2-C5-C6 175°; C7-C8-C9-N10 60°; C8-C9-N10-H33 59°; C11-C12-N13-O14 84°", "delta_e_kj_per_mol": 0.67}
{"conformer": "3", "shape": "C1-C2-C5-C6 174°; C7-C8-C9-N10 -67°; C8-C9-N10-H33 -80°; C11-C12-N13-O14 80°", "delta_e_kj_per_mol": 0.83}
{"conformer": "4", "shape": "C1-C2-C5-C6 -169°; C7-C8-C9-N10 -59°; C8-C9-N10-H33 -170°; C11-C12-N13-O14 -83°", "delta_e_kj_per_mol": 1.14}
{"conformer": "5", "shape": "C1-C2-C5-C6 -156°; C7-C8-C9-N10 177°; C8-C9-N10-H33 -65°; C11-C12-N13-O14 19°; C2 on C5 axial; C9 on C8 equatorial; N13 on C12 axial", "delta_e_kj_per_mol": 1.97}

CC(=O)[C@@H]1C(F)(F)N[C@@H]2SCC[C@@]21[N+](=O)[O-]

{"conformer": "1", "shape": "C1-C2-C4-C5 -47°; C12-C13-N14-O15 9°", "delta_e_kj_per_mol": 0.00}
{"conformer": "2", "shape": "C1-C2-C4-C5 -53°; C12-C13-N14-O15 -175°", "delta_e_kj_per_mol": 3.18}
{"conformer": "3", "shape": "C1-C2-C4-C5 -98°; C12-C13-N14-O15 -90°", "delta_e_kj_per_mol": 4.61}

CC(=O)[C@@H]1C(F)(F)N[C@H]2SCC[C@@]12[N+](=O)[O-]

{"conformer": "1", "shape": "C1-C2-C4-C5 -99°; C12-C13-N14-O15 85°", "delta_e_kj_per_mol": 0.00}
{"conformer": "2", "shape": "C1-C2-C4-C5 -17°; C12-C13-N14-O15 -21°", "delta_e_kj_per_mol": 7.83}
{"conformer": "3", "shape": "C1-C2-C4-C5 -18°; C12-C13-N14-O15 172°", "delta_e_kj_per_mol": 14.40}

CC(=O)[C@@H]1C(F)(F)N[C@H]2SCC[C@]12[N+](=O)[O-]

{"conformer": "1", "shape": "C1-C2-C4-C5 -89°; C12-C13-N14-O15 126°; hydrogen bond N8-H···O15 2.20 Å", "delta_e_kj_per_mol": 0.00}
{"conformer": "2", "shape": "C1-C2-C4-C5 -89°; C12-C13-N14-O15 -167°", "delta_e_kj_per_mol": 1.08}
{"conformer": "3", "shape": "C1-C2-C4-C5 -87°; C12-C13-N14-O15 105°", "delta_e_kj_per_mol": 7.73}

Oc1cscc1-c1ccccc1

{"conformer": "1", "shape": "H13-O1-C2-C3 173°; C5-C6-C7-C8 133°", "delta_e_kj_per_mol": 0.00}
{"conformer": "2", "shape": "H13-O1-C2-C3 4°; C5-C6-C7-C8 -36°", "delta_e_kj_per_mol": 4.45}